Geometry (calculated, gas phase, Å, at the energy minimum):

CC(=O)N[C@@H]1CCCN(/C=N/O)C1, C8H15N3O2

28
CC(=O)N[C@@H]1CCCN(/C=N/O)C1 C8H15N3O2
C -2.58 2.60 1.03
H 1.91 -1.60 1.51
O -3.44 0.79 -0.28
H -0.36 -2.64 1.72
C -0.95 -0.32 -0.78
C -1.22 -1.58 0.04
C 2.70 -0.01 -0.30
H -3.21 3.31 0.50
H -1.12 -2.44 -0.62
C -2.46 1.35 0.19
H 3.38 -0.19 0.53
C 1.20 -1.61 0.68
O 4.45 0.93 -1.23
H 1.43 -2.49 0.06
H 0.68 -1.12 -1.94
N -1.20 0.89 -0.01
H -0.39 -0.89 1.91
H -2.24 -1.55 0.41
C 0.50 -0.29 -1.25
C -0.22 -1.69 1.19
N 1.39 -0.38 -0.10
H 4.65 1.29 -2.09
H 0.72 0.64 -1.78
H -1.61 -0.30 -1.64
N 3.09 0.55 -1.38
H -0.42 1.34 0.44
H -1.61 3.06 1.24
H -3.07 2.35 1.96

Rotational constants (GHz): 1.315, 0.425, 0.364

CC(=O)N[C@@H]1CCCN(/C=N\O)C1, C8H15N3O2

28
CC(=O)N[C@@H]1CCCN(/C=N\O)C1 C8H15N3O2
O 0.83 3.23 0.11
H -0.86 -1.96 2.19
H 1.68 -0.62 1.17
N 0.30 1.13 -0.53
H 1.26 -0.90 2.85
C 0.95 2.31 -0.68
C -1.01 -2.54 -0.67
H 0.49 -2.74 1.34
O -1.24 -1.23 -2.46
C -0.62 0.91 0.57
H -1.46 -1.40 -3.38
H -0.97 -3.53 -0.23
C 0.85 -0.68 1.87
H 2.90 2.48 -1.52
N -1.32 -2.54 -1.91
C -1.49 -0.29 0.21
N -0.66 -1.48 0.14
H -0.65 0.64 2.68
C 1.87 2.40 -1.88
H 0.78 1.48 2.09
H -2.26 -0.41 0.98
C -0.07 -1.81 1.44
C 0.10 0.65 1.89
H 1.79 1.54 -2.54
H 1.64 3.30 -2.43
H -1.25 1.80 0.67
H 0.40 0.40 -1.22
H -1.99 -0.13 -0.75

Rotational constants (GHz): 1.108, 0.589, 0.442

C=C/C=C(/C(=O)c1ccc(F)cc1)[Si](C)(C)C, C14H17FOSi

34
C=C/C=C(/C(=O)c1ccc(F)cc1)[Si](C)(C)C C14H17FOSi
O 1.86 -1.31 -0.28
H 1.59 1.29 -3.25
F 0.10 -1.85 5.70
C 1.35 0.23 -3.28
H -0.58 3.83 1.40
Si -0.15 -0.15 -2.25
C 0.30 -1.56 4.40
H 0.23 1.59 1.23
C -0.69 2.68 -0.37
H -1.40 1.77 -3.28
H -1.01 2.66 -1.40
C 1.55 -1.79 3.85
H -1.72 -0.91 4.14
H 1.18 -0.04 -4.33
H 2.70 -1.67 2.04
C -0.54 -0.74 2.33
C 0.98 -0.69 0.30
C 0.18 0.32 -0.45
H -1.41 -2.20 -1.66
C 0.71 -0.95 1.75
H 0.29 -2.57 -1.93
H 2.21 -0.33 -2.91
C 1.75 -1.49 2.51
H -1.99 0.21 -3.83
C -1.64 0.76 -2.95
H -2.46 0.81 -2.24
C -0.88 3.79 0.36
C -0.75 -1.05 3.67
C -0.08 1.49 0.19
H 2.34 -2.19 4.47
H -1.35 -0.34 1.74
H -0.78 -2.28 -3.30
H -1.35 4.67 -0.06
C -0.55 -1.97 -2.28

Rotational constants (GHz): 0.691, 0.230, 0.197

C=C/C=C(\C(=O)c1ccc(F)cc1)[Si](C)(C)C, C14H17FOSi

34
C=C/C=C(\C(=O)c1ccc(F)cc1)[Si](C)(C)C C14H17FOSi
H -1.82 1.49 3.71
H 0.18 -2.54 3.04
H 2.56 -1.33 -0.30
C -2.10 1.90 2.75
H 2.02 3.65 -0.54
H 1.59 -3.38 2.41
H -2.68 2.81 2.75
H -0.71 -0.33 2.57
F 1.45 4.63 -2.86
C 1.30 3.07 -1.11
H -1.13 -3.40 -0.91
H 1.66 -1.64 2.67
C -1.72 1.31 1.61
C 1.02 -2.46 2.34
C 0.00 2.81 -3.15
H -2.01 1.74 0.66
Si 0.42 -2.21 0.59
H 1.02 1.55 0.37
C -0.50 -0.57 0.50
C 0.92 3.50 -2.37
H -1.26 1.07 -3.22
H -1.58 -3.66 0.77
C -0.19 1.19 -1.37
C -0.93 0.08 1.60
C -0.80 -0.08 -0.88
H -0.26 3.19 -4.13
C 1.86 -2.11 -0.59
H -0.21 -4.55 0.08
C -0.73 -3.59 0.09
H 1.52 -1.90 -1.60
H 2.41 -3.06 -0.61
O -1.49 -0.76 -1.62
C 0.74 1.91 -0.61
C -0.55 1.65 -2.64

Rotational constants (GHz): 0.631, 0.250, 0.220

C[C@@H]([C@@H]1CCCNC1)N1CC[C@H]2CCCC[C@H]21, C15H28N2

45
C[C@@H]([C@@H]1CCCNC1)N1CC[C@H]2CCCC[C@H]21 C15H28N2
H 2.71 -2.05 0.44
C 0.66 -3.08 -1.16
H -0.10 3.17 0.22
H -1.93 -0.51 0.75
C -1.74 0.37 1.36
H 2.37 1.43 0.59
H -1.42 2.09 3.55
C -0.22 0.59 1.50
N -0.18 -1.01 -3.03
H 1.78 -3.82 -2.86
H -1.30 -0.27 -1.45
C 1.41 -2.87 -2.47
C -2.41 1.60 0.76
H 1.60 1.87 -0.94
H 2.60 -0.56 1.36
C 2.01 -1.34 0.88
H 1.45 -1.87 1.66
H 1.03 -1.98 -4.42
C 0.68 2.75 0.84
C 0.49 -2.22 -3.50
H 1.32 -3.53 -0.41
H 0.88 1.91 2.80
H -3.45 1.39 0.54
H 1.35 3.56 1.14
H -0.30 -2.93 -3.77
H -1.92 1.82 -0.19
C 0.09 2.01 2.04
H -2.20 3.72 1.13
H 2.29 -2.23 -2.31
C -2.30 2.81 1.71
C 1.40 1.64 0.10
H 0.17 -0.16 2.19
H -1.68 -1.92 -1.94
H -0.59 -2.02 0.22
C 0.03 -1.78 -0.65
H -0.15 -3.80 -1.34
H 1.71 -0.51 -1.05
C -1.12 2.68 2.68
N 0.47 0.52 0.20
H -3.21 2.91 2.29
H -0.83 3.66 3.06
H 0.49 -0.26 -2.94
H -2.15 0.16 2.35
C 1.08 -0.75 -0.19
C -0.86 -1.22 -1.76

Rotational constants (GHz): 0.947, 0.287, 0.266

C[C@@H]([C@H]1CCCNC1)N1CC[C@@H]2CCCC[C@@H]21, C15H28N2

45
C[C@@H]([C@H]1CCCNC1)N1CC[C@@H]2CCCC[C@@H]21 C15H28N2
H 1.69 -3.85 2.52
H 0.59 -3.32 0.02
H 2.02 1.98 -3.14
H -2.11 -0.78 1.64
C -0.58 0.78 -0.13
H 2.24 -2.73 -0.11
C 0.78 3.59 -3.17
N 1.77 2.73 -2.52
H -1.48 2.61 0.62
C -0.84 1.80 0.98
H 0.13 -0.23 2.42
H -0.19 -1.55 -1.23
H 1.20 3.92 -4.12
C -0.46 -3.64 2.66
H -2.05 1.87 -2.19
H 1.14 -2.64 3.66
H 0.65 4.47 -2.55
C 0.05 -0.92 1.57
C -0.08 1.44 -1.43
H -1.28 3.63 -3.82
H 0.08 0.64 -2.15
N 0.38 -0.21 0.33
H -1.29 3.23 -1.39
C -1.35 -1.56 1.59
C -0.57 2.92 -3.38
C 1.22 -2.45 0.17
H -2.50 -2.95 2.77
H 1.44 -0.89 -1.36
C 0.95 -3.06 2.67
H -1.36 -1.99 3.70
H -1.54 0.30 -0.39
H 2.08 -1.44 1.85
H -1.51 -2.10 0.65
C -1.10 2.38 -2.05
H 1.14 3.00 -0.56
C -1.50 -2.53 2.76
H 0.10 2.22 1.33
H -0.57 -4.35 3.48
H -1.34 1.34 1.82
C 1.26 2.17 -1.27
H -0.46 2.09 -4.09
C 1.16 -1.97 1.62
C 0.70 -1.26 -0.65
H -0.63 -4.21 1.73
H 2.01 1.51 -0.84

Rotational constants (GHz): 1.215, 0.228, 0.212